**Geometry and vibrations (calculated, gas phase, Å, at the energy minimum)**

O=[N+]([O-])[C@H]1CN(S)CCO1, C4H8N2O3S:

Vibrational wavenumbers, cm⁻¹: 59, 79, 154, 229, 287, 302, 334, 353, 388, 422, 482, 520, 606, 643, 711, 824, 858, 877, 944, 975, 1005, 1031, 1062, 1106, 1137, 1202, 1221, 1264, 1300, 1319, 1340, 1365, 1372, 1396, 1411, 1426, 1486, 1499, 1514, 1625, 2552, 2963, 2969, 3084, 3117, 3125, 3147, 3149
Zero-point energy: 86.1 kcal/mol
Entropy at 298.15 K (vibrations below 60 cm^-1 counted as 60): 398.1 J/(mol K)
Rotational constants (GHz): 1.838, 0.889, 0.711

18
C4H8N2O3S
H -0.83 1.86 0.64
S -2.83 -0.19 -0.14
C -0.70 0.85 1.06
C 0.75 0.60 1.38
C -0.38 -0.05 -1.12
H 1.70 -0.04 -1.70
H -0.51 0.93 -1.59
N -1.15 -0.15 0.11
H 0.86 -0.35 1.90
H 1.16 1.39 1.99
O 1.88 -2.01 0.54
H -0.70 -0.82 -1.82
H -3.01 1.03 -0.68
N 1.36 -1.71 -0.51
H -1.30 0.77 1.97
O 1.04 -2.48 -1.40
C 1.10 -0.22 -0.81
O 1.56 0.59 0.19

O=[N+]([O-])[C@H]1CNCCO1, C4H8N2O3:

Vibrational wavenumbers, cm⁻¹: 41, 119, 206, 292, 319, 398, 414, 483, 531, 603, 656, 784, 823, 846, 867, 914, 920, 993, 1052, 1074, 1150, 1176, 1215, 1253, 1293, 1323, 1354, 1361, 1366, 1396, 1408, 1426, 1481, 1491, 1496, 1516, 1615, 3046, 3057, 3067, 3107, 3123, 3132, 3137, 3509
Zero-point energy: 87.0 kcal/mol
Entropy at 298.15 K (vibrations below 60 cm^-1 counted as 60): 364.6 J/(mol K)
Rotational constants (GHz): 2.859, 1.460, 1.235

17
C4H8N2O3
N 1.44 -0.10 0.36
H 2.00 1.39 -0.99
N -1.22 -1.62 -0.29
C 0.33 -0.44 1.24
O -1.28 -2.66 0.36
O -1.22 0.78 -0.20
H 1.17 1.95 0.46
C 1.18 1.17 -0.30
O -1.28 -1.53 -1.50
H -0.09 0.48 -1.90
C -0.13 1.17 -1.06
H -0.39 2.16 -1.41
H 0.31 0.29 2.06
C -1.03 -0.35 0.55
H -1.84 -0.41 1.27
H 0.46 -1.43 1.66
H 1.58 -0.84 -0.32

O=[N+]([O-])N1CCO[C@H](c2ccccc2)C1, C10H12N2O3:

Vibrational wavenumbers, cm⁻¹: 19, 60, 74, 113, 118, 217, 235, 265, 281, 338, 369, 383, 408, 499, 513, 555, 600, 627, 632, 707, 717, 770, 793, 848, 858, 862, 903, 933, 946, 991, 1007, 1009, 1016, 1019, 1049, 1091, 1097, 1108, 1142, 1162, 1174, 1198, 1220, 1239, 1268, 1282, 1313, 1331, 1335, 1344, 1356, 1381, 1394, 1419, 1425, 1488, 1491, 1502, 1510, 1535, 1618, 1635, 1657, 2991, 3011, 3018, 3025, 3127, 3152, 3156, 3169, 3184, 3195, 3206, 3212
Zero-point energy: 137.1 kcal/mol
Entropy at 298.15 K (vibrations below 60 cm^-1 counted as 60): 464.4 J/(mol K)
Rotational constants (GHz): 1.344, 0.326, 0.286

27
C10H12N2O3
H 2.23 1.99 -0.76
C 0.31 -2.10 0.57
H -0.50 0.37 2.74
H 0.09 -4.20 0.96
C -0.74 -1.73 3.12
H -1.14 -1.58 4.11
C 1.90 1.19 -1.43
H 2.73 0.88 -2.05
H -0.84 -3.87 3.23
O -2.55 2.45 -1.54
H 0.73 -2.24 -0.41
C 0.14 -0.81 1.07
C -0.76 0.83 -0.56
H 0.79 1.21 0.87
C 0.76 1.68 -2.30
C 0.47 0.38 0.22
O 1.53 0.06 -0.66
C -0.57 -3.01 2.62
H -1.14 -0.01 -1.15
O -1.21 3.17 -3.09
C -0.04 -3.20 1.35
H -1.53 1.16 0.12
N -0.38 1.94 -1.43
H 1.04 2.59 -2.81
N -1.45 2.55 -2.07
C -0.38 -0.63 2.34
H 0.50 0.92 -3.04